Geometry (computed, gas phase, Å, at the energy minimum):

CC(C)CC(O)(O)c1ccc(Cl)cc1, C11H15ClO2:

29
C11H15ClO2
C -0.69 1.40 2.70
C 0.09 0.76 1.56
C 1.57 0.64 1.94
C -0.14 1.58 0.29
C 0.37 0.99 -1.03
O -0.18 1.84 -2.03
O 1.77 1.00 -1.12
C -0.08 -0.44 -1.23
C 0.81 -1.51 -1.12
C 0.35 -2.82 -1.27
C -0.99 -3.05 -1.53
Cl -1.56 -4.67 -1.71
C -1.89 -1.99 -1.64
C -1.42 -0.69 -1.50
H -0.56 0.83 3.62
H -1.75 1.45 2.48
H -0.33 2.42 2.89
H -0.30 -0.24 1.39
H 2.00 1.63 2.08
H 2.15 0.13 1.18
H 1.67 0.10 2.88
H 0.30 2.57 0.40
H -1.22 1.72 0.16
H 0.12 1.50 -2.87
H 2.06 1.90 -0.93
H 1.85 -1.32 -0.92
H 1.04 -3.65 -1.19
H -2.93 -2.19 -1.85
H -2.11 0.13 -1.60

Rotational constants (GHz): 1.007, 0.325, 0.299

CP(C)[C@@H]1CC[C@H](c2ccc(N)cc2)C1=O, C13H18NOP:

34
C13H18NOP
C 0.72 1.22 1.54
P -0.92 1.29 2.37
C -1.32 3.06 2.11
C -2.02 0.49 1.10
C -2.02 -1.04 1.19
C -2.25 -1.52 -0.24
C -1.48 -0.53 -1.11
C 0.01 -0.79 -1.23
C 0.66 -1.86 -0.62
C 2.04 -2.02 -0.73
C 2.81 -1.12 -1.47
N 4.18 -1.31 -1.63
C 2.16 -0.05 -2.09
C 0.79 0.11 -1.97
C -1.68 0.79 -0.36
O -1.61 1.88 -0.86
H 0.71 1.74 0.57
H 1.03 0.19 1.39
H 1.44 1.71 2.19
H -1.24 3.34 1.06
H -0.63 3.65 2.71
H -2.33 3.26 2.47
H -3.01 0.90 1.28
H -2.78 -1.41 1.89
H -1.05 -1.39 1.56
H -3.32 -1.44 -0.49
H -1.96 -2.56 -0.41
H -1.90 -0.42 -2.11
H 0.11 -2.58 -0.04
H 2.52 -2.86 -0.25
H 4.69 -0.47 -1.83
H 4.62 -1.84 -0.89
H 2.74 0.66 -2.67
H 0.31 0.95 -2.45

Rotational constants (GHz): 0.781, 0.330, 0.297

N#C[C@@](O)(CN)CF, C4H7FN2O:

15
C4H7FN2O
N -0.77 2.60 -0.64
C -0.30 1.63 -0.21
C 0.27 0.36 0.30
O -0.01 0.21 1.67
C -0.36 -0.80 -0.49
N -1.76 -0.90 -0.10
C 1.77 0.43 0.12
F 2.33 -0.80 0.40
H -0.90 -0.18 1.70
H -0.19 -0.64 -1.56
H 0.16 -1.71 -0.18
H -2.32 -0.23 -0.60
H -2.13 -1.82 -0.30
H 2.02 0.69 -0.91
H 2.19 1.17 0.80

Rotational constants (GHz): 2.495, 1.755, 1.319

O=C(Nc1cnnnc1)Nc1cncnn1, C7H6N8O:

22
C7H6N8O
O 0.21 -1.50 -2.12
C -0.07 -0.89 -1.11
N 0.71 0.05 -0.50
C 1.96 0.45 -0.94
C 2.64 -0.00 -2.07
N 3.85 0.47 -2.38
N 4.44 1.39 -1.64
N 3.84 1.86 -0.55
C 2.64 1.42 -0.21
N -1.30 -1.14 -0.48
C -1.87 -0.61 0.66
C -3.15 -1.07 1.06
N -3.71 -0.58 2.14
C -3.00 0.35 2.80
N -1.81 0.81 2.46
N -1.23 0.31 1.36
H 0.33 0.47 0.34
H 2.23 -0.75 -2.73
H 2.22 1.85 0.69
H -1.83 -1.84 -0.98
H -3.68 -1.82 0.50
H -3.43 0.77 3.69

Rotational constants (GHz): 1.431, 0.261, 0.221